**Weakest bonds, calculated (isolated molecules, 298.15 K, machine-learned potential, ±0.5 kcal/mol)**

molecule: weakest bond, bond dissociation enthalpy (kcal/mol)
O=C(COO)CC(F)(F)F: O-O, 45.1
O=CCCCCC(=O)OO: O-O, 45.5
O=[N+]([O-])N1CCC(O)C1: N-N, 47.0
O=[N+]([O-])NC=CO: N-N, 25.3
CC(=O)NC1CCN([N+](=O)[O-])CC1: N-N, 49.0
CC(=O)OCOOC(C)=O: O-O, 35.4
CC(CC#N)O[N+](=O)[O-]: N-O, 41.0
CC(=O)OOC(=O)Cc1cccs1: O-O, 34.6